**Calculated geometry (gas phase, Å, at the energy minimum)**

23
C9H13N
C -1.6484 0.5582 0.4470
H 1.3571 1.8860 1.0002
C 1.7578 -2.6326 0.7710
H 2.0936 -0.1673 -0.1553
H 2.1788 -2.6199 -0.2431
H -1.8247 0.1983 1.4524
C -1.1974 1.4832 -2.1304
H 2.5880 -2.6792 1.4755
H 0.1192 -1.4753 0.4773
H 0.8093 1.8590 -1.4747
H 2.4955 -0.1984 1.5617
H 0.3677 0.9318 2.1055
H -3.6586 0.1847 -0.2028
H -1.0165 1.8496 -3.1312
C -0.3796 1.0249 0.1046
C -2.4582 1.0108 -1.7782
H 1.1665 -3.5381 0.8899
C 1.6620 -0.2284 0.8567
N 0.9397 -1.4694 1.0712
C -0.1692 1.4880 -1.1959
C 0.7579 0.9782 1.0886
H -3.2591 1.0063 -2.5038
C -2.6815 0.5498 -0.4863
SMILES: CNCCc1ccccc1

24
C11H12S
C 0.9300 0.6015 -1.1581
H 0.8834 0.3299 -2.2154
C -0.4925 2.6403 -0.3437
H -2.0150 1.9578 1.9719
H 0.1501 3.4699 -0.0841
C 0.7482 -1.9046 -0.8750
H -2.0449 0.2645 -0.0922
H 0.4682 -1.9776 -1.9182
C 1.4707 -1.7234 1.7983
H 1.8196 1.2181 -1.0181
C 1.0334 -0.6562 -0.3287
H 1.7555 -1.6480 2.8384
C -1.9929 2.4857 -0.3213
H -2.1725 0.7819 -1.7908
C 0.8249 -3.0560 -0.0958
C 1.3896 -0.5772 1.0181
S -2.8458 2.7243 1.2537
H -2.5351 3.1073 -1.0336
H 1.6039 0.3906 1.4539
C 1.1886 -2.9680 1.2419
C -1.7486 1.0230 -0.8151
H 1.2541 -3.8606 1.8477
H 0.6047 -4.0184 -0.5357
C -0.2777 1.3954 -0.7980
SMILES: S[C@H]1C=C(Cc2ccccc2)C1

32
C13H17NO
H -1.8088 0.5279 -3.7631
H -3.1920 -0.7801 -1.6381
O -2.8860 1.1040 0.2572
H -2.9459 1.3165 -2.6810
C 2.0387 -1.0431 0.2560
N -1.6986 -0.1548 1.7066
C 1.4978 0.1467 0.7474
H -0.2085 1.9937 -2.7847
C 2.7097 -1.9255 1.0967
C -1.2679 -0.4104 -0.6761
H -1.7941 -1.4152 -2.4985
H 2.4333 -0.2107 4.0000
H 1.5113 1.7492 -0.6617
H 0.4689 -0.1289 -1.8644
C 1.6536 0.4268 2.1065
H 3.1176 -2.8423 0.6941
C -2.1608 -0.5714 -1.9133
H -1.2755 2.3056 -1.4159
C -2.0283 0.2600 0.4521
H -0.8615 -0.6857 1.8639
C -2.0242 0.7423 -2.7169
H 3.3736 -2.3207 3.1016
H 1.2384 1.3442 2.5052
H -0.8761 -1.3657 -0.3242
H 0.1845 1.8023 0.4741
C -0.8725 1.5236 -2.0597
C -0.1334 0.4977 -1.1989
H -2.0865 0.3618 2.4761
C 0.7746 1.1245 -0.1481
C 2.3259 -0.4505 2.9513
C 2.8552 -1.6337 2.4483
H 1.9376 -1.2884 -0.7927
SMILES: NC(=O)[C@H]1CCC[C@H]1Cc1ccccc1

32
C13H17NO
H 1.0010 1.3552 2.3463
C 1.1073 -0.8453 0.7715
C -0.0858 -0.2403 -1.4470
O -0.5740 1.8677 -2.4966
H 2.0605 -0.7301 1.2928
H 2.5071 -0.7351 -3.5793
C 1.1697 -0.0489 -0.5352
H -0.1478 -0.3825 -3.6287
C -1.2022 -1.1375 1.7519
C 2.3664 -0.4538 -1.4093
C -0.9750 1.2374 3.1674
C 0.4570 -0.7341 -2.7964
H 3.2686 0.0985 -1.1483
H 0.9984 -1.9058 0.5316
H -0.7691 -0.9654 -1.0018
H 1.2594 1.0112 -0.2835
C -2.2705 -0.6817 2.5212
H -0.8775 2.1598 3.7225
C 1.8940 -0.2222 -2.8396
H -1.8353 0.7587 0.1697
H -2.9857 0.8637 3.8296
C -0.0153 -0.4091 1.6700
H -3.1832 -1.2589 2.5691
C -0.8172 1.0813 -1.5982
H 0.4574 -1.8261 -2.8044
H -2.1487 2.2607 -0.6253
C 0.0846 0.7807 2.3946
C -2.1608 0.5098 3.2281
H -1.2916 -2.0699 1.2089
H 2.5754 -1.5175 -1.2620
H 1.8892 0.8428 -3.0711
N -1.7560 1.3369 -0.6484
SMILES: NC(=O)[C@H]1CCC[C@@H]1Cc1ccccc1

8
C2H3BrOS
S -0.5368 1.6791 -0.3780
C -0.4119 -0.1178 -0.5547
Br 0.6545 -0.6985 2.0654
H -0.3298 -0.3167 -1.6210
H -1.2893 -0.6071 -0.1432
O 1.8387 -0.9716 -0.4163
H -0.7616 1.6690 0.9409
C 0.8362 -0.6365 0.1069
SMILES: O=C(Br)CS

23
C5H10BN3O3S
H -2.3136 0.1736 -3.5633
C 0.2702 -0.3369 0.2655
H -1.1399 0.4195 -4.8772
C 0.7996 -0.2215 1.6444
H -2.1601 -0.6477 1.8682
O 2.9558 0.2750 2.8383
N -0.2838 0.4127 -2.9912
O -0.5718 -1.3241 -0.0198
N -0.9583 -1.1542 -1.3744
H 3.7822 0.7628 2.8278
C -1.7170 -0.4097 2.8312
H -1.3778 -1.3190 3.3225
B 2.2227 0.5075 1.7204
H 2.0733 1.3491 -0.0074
C -0.2743 -0.0942 -1.7320
H -1.2165 -1.1281 -4.0278
H -0.0315 1.3841 -3.0335
H 0.8712 -1.2124 2.0939
H -2.4584 0.0803 3.4584
S -0.3564 0.7592 2.6615
O 2.6834 1.3205 0.7462
C -1.3042 -0.0509 -3.9128
N 0.5055 0.4543 -0.7392
SMILES: CNc1noc([C@H](SC)B(O)O)n1